Conformers (computed, gas phase, atoms numbered as in the SMILES, hydrogens last, from a machine-learned potential, ±0.1 kcal/mol)

N#C[C@H](O)/C=C\C(=O)c1ccc(N)cc1

conformer	shape	energy above the lowest (kcal/mol)
1	C2-C3-O4-H17 169°; C2-C3-C5-C6 -161°; C5-C6-C7-O8 -28°; C6-C7-C9-C10 -13°; C11-C12-N13-H22 -23°; hydrogen bond O4-H···O8 1.96 Å	0.00
2	C2-C3-O4-H17 168°; C2-C3-C5-C6 -162°; C5-C6-C7-O8 -25°; C6-C7-C9-C10 171°; C11-C12-N13-H22 23°; hydrogen bond O4-H···O8 1.95 Å	0.00
3	C2-C3-O4-H17 -65°; C2-C3-C5-C6 58°; C5-C6-C7-O8 31°; C6-C7-C9-C10 -173°; C11-C12-N13-H22 22°; hydrogen bond O4-H···O8 1.84 Å	0.27
4	C2-C3-O4-H17 -67°; C2-C3-C5-C6 90°; C5-C6-C7-O8 -8°; C6-C7-C9-C10 167°; C11-C12-N13-H22 160°; hydrogen bond O4-H···O8 1.75 Å	1.33

N#C[C@H](O)/C=C/C=O

conformer	shape	energy above the lowest (kcal/mol)
1	C2-C3-O4-H10 -63°; C2-C3-C5-C6 1°; C5-C6-C7-O8 -180°	0.00
2	C2-C3-O4-H10 61°; C2-C3-C5-C6 -10°; C5-C6-C7-O8 179°	0.66
3	C2-C3-O4-H10 54°; C2-C3-C5-C6 -114°; C5-C6-C7-O8 179°	0.94
4	C2-C3-O4-H10 -67°; C2-C3-C5-C6 1°; C5-C6-C7-O8 1°	1.15
5	C2-C3-O4-H10 179°; C2-C3-C5-C6 -122°; C5-C6-C7-O8 179°	1.51

N#CCC(=O)/C=C/[C@H](O)CO

conformer	shape	energy above the lowest (kcal/mol)
1	C2-C3-C4-O5 -131°; C3-C4-C6-C7 -177°; C6-C7-C8-O9 7°; C7-C8-O9-H17 -168°; C7-C8-C10-O11 -180°; hydrogen bond O9-H···O11 2.23 Å	0.00
2	C2-C3-C4-O5 137°; C3-C4-C6-C7 -180°; C6-C7-C8-O9 -1°; C7-C8-O9-H17 -171°; C7-C8-C10-O11 -179°; hydrogen bond O9-H···O11 2.25 Å	0.27
3	C2-C3-C4-O5 120°; C3-C4-C6-C7 -7°; C6-C7-C8-O9 -124°; C7-C8-O9-H17 49°; C7-C8-C10-O11 59°	0.44
4	C2-C3-C4-O5 -139°; C3-C4-C6-C7 -179°; C6-C7-C8-O9 9°; C7-C8-O9-H17 75°; C7-C8-C10-O11 -175°	0.67
5	C2-C3-C4-O5 -121°; C3-C4-C6-C7 5°; C6-C7-C8-O9 -126°; C7-C8-O9-H17 72°; C7-C8-C10-O11 180°	0.99